# Conformers, computed (gas phase, atoms numbered as in the SMILES, hydrogens last, machine-learned potential, ±0.004 eV)

## C1=C(c2ccco2)[C@H]1C1CCC1

conformer: shape, ΔE (eV)
- 1: C1-C2-C3-C4 179°; C2-C8-C9-C10 -86°, 0.000
- 2: C1-C2-C3-C4 180°; C2-C8-C9-C10 160°, 0.001
- 3: C1-C2-C3-C4 178°; C2-C8-C9-C10 38°, 0.010
- 4: C1-C2-C3-C4 -2°; C2-C8-C9-C10 20°, 0.029
- 5: C1-C2-C3-C4 -1°; C2-C8-C9-C10 159°, 0.044

## C=CCNc1cccc(S)c1

- 1: C1-C2-C3-N4 2°; C2-C3-N4-C5 89°; C3-N4-C5-C6 160°; C8-C9-S10-H21 1°, 0.000
- 2: C1-C2-C3-N4 2°; C2-C3-N4-C5 88°; C3-N4-C5-C6 160°; C8-C9-S10-H21 171°, 0.001
- 3: C1-C2-C3-N4 -120°; C2-C3-N4-C5 178°; C3-N4-C5-C6 -166°; C8-C9-S10-H21 3°, 0.004
- 4: C1-C2-C3-N4 -2°; C2-C3-N4-C5 -89°; C3-N4-C5-C6 20°; C8-C9-S10-H21 1°, 0.007
- 5: C1-C2-C3-N4 -120°; C2-C3-N4-C5 178°; C3-N4-C5-C6 -166°; C8-C9-S10-H21 -178°, 0.011

## O=C(O)/C(=C/c1cnsc1/C=N/O)c1nnsn1

- 1: O1-C2-O3-H19 2°; O1-C2-C4-C5 12°; C4-C5-C6-C7 -137°; S9-C10-C11-N12 24°; C11-N12-O13-H23 -178°, 0.000
- 2: O1-C2-O3-H19 1°; O1-C2-C4-C5 6°; C4-C5-C6-C7 28°; S9-C10-C11-N12 0°; C11-N12-O13-H23 179°, 0.002
- 3: O1-C2-O3-H19 1°; O1-C2-C4-C5 -171°; C4-C5-C6-C7 29°; S9-C10-C11-N12 2°; C11-N12-O13-H23 180°, 0.022
- 4: O1-C2-O3-H19 0°; O1-C2-C4-C5 173°; C4-C5-C6-C7 -28°; S9-C10-C11-N12 -1°; C11-N12-O13-H23 -180°, 0.023
- 5: O1-C2-O3-H19 -1°; O1-C2-C4-C5 -7°; C4-C5-C6-C7 -34°; S9-C10-C11-N12 168°; C11-N12-O13-H23 179°, 0.026

## O=C(O)/C(=C/c1cnsc1/C=N\O)c1nnsn1

- 1: O1-C2-O3-H19 1°; O1-C2-C4-C5 -172°; C4-C5-C6-C7 32°; S9-C10-C11-N12 1°; C11-N12-O13-H23 -179°, 0.000
- 2: O1-C2-O3-H19 -1°; O1-C2-C4-C5 167°; C4-C5-C6-C7 134°; S9-C10-C11-N12 -10°; C11-N12-O13-H23 180°, 0.007
- 3: O1-C2-O3-H19 0°; O1-C2-C4-C5 -169°; C4-C5-C6-C7 106°; S9-C10-C11-N12 -1°; C11-N12-O13-H23 -180°, 0.095